Pair of linked rings of single atoms of C, Cl and Mg, C9Cl6Mg8, computed

Start (Å):
C 3.62 -0.00 -0.04
C 3.04 1.71 0.12
Mg 1.78 3.02 0.05
C 0.13 3.55 0.07
Mg -3.10 1.74 0.01
Mg -3.44 0.04 -0.05
C -3.00 -1.66 -0.05
Mg -1.85 -3.12 0.05
C 0.08 -3.46 0.05
Cl 1.73 -2.97 -0.05
Mg 3.11 -1.79 -0.07
Cl 7.25 -0.03 -0.07
C 6.70 0.08 1.74
Cl 5.37 -0.13 2.96
C 3.67 -0.04 3.45
Mg 1.86 -0.03 3.15
Mg 0.65 -0.01 1.78
Cl 0.13 0.04 0.10
C 0.67 0.05 -1.79
Cl 1.89 -0.04 -3.08
Mg 3.69 -0.01 -3.40
C 5.39 -0.09 -2.91
Cl 6.71 -0.02 -1.74

Relaxed: C9Cl6Mg8
Energy released: 4488 kJ/mol, ±2%

Relaxed positions (Å):
C (2.98, 0.81, 0.31); C (2.07, 1.49, -0.21); Mg (0.53, 2.09, -1.74); C (-1.15, 3.32, -1.67); Mg (-2.94, 2.63, -0.89); Mg (-3.89, 0.34, 0.51); C (-3.28, -1.35, 1.56); Mg (-1.41, -2.06, 2.06); C (0.63, -1.63, 2.18); Cl (1.34, -2.83, 0.41); Mg (4.72, -0.45, 0.68); Cl (7.05, -0.10, 1.44); C (7.35, -1.24, 2.84); Cl (5.85, -2.07, 3.10); C (4.49, -1.88, 2.20); Mg (2.53, -2.32, 2.56); Mg (0.90, -0.34, 0.54); Cl (-0.50, -0.14, -1.32); C (2.11, 1.62, -3.35); Cl (1.92, 1.83, -4.99); Mg (3.38, 0.76, -1.93); C (5.09, -0.45, -1.59); Cl (6.33, -1.21, -2.40)


Spider of single atoms of C and N, C23N16

Start (Å):
C (1.61, -0.02, 0.07); C (0.81, 1.14, 0.02); C (-0.24, 1.40, -0.08); C (-1.37, 0.62, 0.00); C (-1.24, -0.51, 0.00); C (-0.46, -1.34, 0.08); C (0.91, -1.20, 0.03); N (2.64, 1.05, 0.67); N (3.83, 1.63, 1.22); N (4.68, 1.91, 0.11); N (5.39, 2.37, -1.02); C (1.03, 2.68, 0.75); C (1.51, 3.77, 1.11); C (1.85, 4.67, 0.08); C (2.32, 5.44, -0.90); N (-1.09, 2.61, 0.67); N (-1.60, 3.79, 1.18); N (-1.91, 4.69, 0.15); N (-2.32, 5.51, -0.95); C (-2.59, 1.09, 0.62); C (-3.68, 1.47, 1.06); C (-4.72, 1.95, 0.10); C (-5.44, 2.24, -0.90); N (-2.67, -1.08, 0.70); N (-3.81, -1.57, 1.15); N (-4.57, -2.00, -0.07); N (-5.49, -2.35, -0.92); C (-1.00, -2.67, 0.86); C (-1.43, -3.86, 1.27); C (-1.94, -4.75, -0.01); C (-2.22, -5.60, -1.09); N (1.05, -2.57, 0.75); N (1.59, -3.77, 1.12); N (2.05, -4.70, 0.00); N (2.38, -5.59, -0.97); C (2.60, -1.01, 0.64); C (3.75, -1.48, 1.16); C (4.58, -1.81, 0.03); C (5.52, -2.22, -0.93)

Relaxed: C23N6 and 5 N2 (nitrogen)
Energy released: 63.5 eV, ±2%

Heated to 2200 K, 1.5 ps at each temperature: C23 and 8 N2 (nitrogen)


Wheel of single atoms of F and Li, Li13F13

Start (Å):
Li 5.43 1.96 -0.04
F 4.38 3.62 -0.08
Li 3.03 5.10 0.10
F 0.96 5.68 0.08
Li -0.98 5.59 0.05
F -2.97 5.09 0.06
Li -4.32 3.73 0.07
F -5.43 2.11 0.09
Li -5.92 0.05 0.04
F -5.33 -1.97 0.08
Li -4.37 -3.62 0.05
F -2.96 -5.13 -0.06
Li -1.03 -5.63 -0.03
F 0.92 -5.63 0.03
Li 2.89 -5.07 -0.10
F 4.43 -3.68 0.01
Li 5.45 -2.02 -0.14
F -3.85 0.09 -0.08
Li -2.07 0.03 -0.02
F 0.02 -0.02 0.04
Li 1.94 0.07 -0.04
F 4.01 0.07 0.07
Li -0.06 -3.89 -0.04
F 0.00 -1.92 0.06
Li -0.00 2.02 -0.07
F -0.05 3.94 -0.03

Relaxed: Li13F13
Energy released: 404 kcal/mol, ±2%

Relaxed positions (Å):
Li (2.58, 1.34, -0.75); F (1.90, 2.90, -1.07); Li (1.11, 4.29, -0.23); F (0.85, 5.11, 1.26); Li (-0.76, 4.48, 1.41); F (-2.15, 3.49, 1.75); Li (-2.01, 2.70, 0.24); F (-1.73, 1.13, -0.67); Li (-3.04, -0.06, -1.15); F (-4.49, -0.96, -0.97); Li (-3.58, -2.39, -0.70); F (-2.81, -3.77, 0.19); Li (-1.79, -5.02, 0.75); F (-0.21, -4.34, 0.71); Li (1.13, -3.21, 0.99); F (2.74, -2.50, 0.73); Li (4.10, -1.48, 0.59); F (-1.89, -1.56, -1.04); Li (-0.64, -0.36, -0.46); F (0.96, 0.41, -0.86); Li (1.78, -0.89, 0.16); F (3.46, 0.01, 0.06); Li (-1.19, -2.80, 0.07); F (0.19, -1.68, 0.63); Li (0.17, 2.12, -1.10); F (-0.60, 3.60, -0.47)